Computed conformers (gas phase, atoms numbered as in the SMILES, hydrogens last, from a machine-learned potential, ±0.4 kJ/mol)

OCC[C@@H]1C[C@@H]1c1ccc(F)cc1:

conformer: shape, energy above the lowest (kJ/mol)
- 1: H14-O1-C2-C3 -50°; O1-C2-C3-C4 -56°; C2-C3-C4-C5 167°; C5-C6-C7-C8 6°, 0.0
- 2: H14-O1-C2-C3 -54°; O1-C2-C3-C4 64°; C2-C3-C4-C5 -89°; C5-C6-C7-C8 -149°, 0.5
- 3: H14-O1-C2-C3 -179°; O1-C2-C3-C4 62°; C2-C3-C4-C5 156°; C5-C6-C7-C8 10°, 0.8
- 4: H14-O1-C2-C3 -180°; O1-C2-C3-C4 -62°; C2-C3-C4-C5 -84°; C5-C6-C7-C8 -145°, 1.5
- 5: H14-O1-C2-C3 70°; O1-C2-C3-C4 -61°; C2-C3-C4-C5 -77°; C5-C6-C7-C8 -146°, 2.5

OCC[C@@H]1C[C@H]1c1ccc(F)cc1:

- 1: H14-O1-C2-C3 177°; O1-C2-C3-C4 59°; C2-C3-C4-C5 150°; C5-C6-C7-C8 110°, 0.0
- 2: H14-O1-C2-C3 -66°; O1-C2-C3-C4 -61°; C2-C3-C4-C5 -87°; C5-C6-C7-C8 -146°, 0.2
- 3: H14-O1-C2-C3 -63°; O1-C2-C3-C4 -178°; C2-C3-C4-C5 -84°; C5-C6-C7-C8 -150°, 1.5
- 4: H14-O1-C2-C3 177°; O1-C2-C3-C4 -64°; C2-C3-C4-C5 -85°; C5-C6-C7-C8 122°, 2.6
- 5: H14-O1-C2-C3 -179°; O1-C2-C3-C4 179°; C2-C3-C4-C5 154°; C5-C6-C7-C8 127°, 3.1

S[C@@H]1C[C@@H]1[C@H]1CO1:

- 1: H8-S1-C2-C3 138°; C3-C4-C5-C6 127°, 0.0
- 2: H8-S1-C2-C3 -69°; C3-C4-C5-C6 122°, 3.8
- 3: H8-S1-C2-C3 145°; C3-C4-C5-C6 2°, 5.9
- 4: H8-S1-C2-C3 -75°; C3-C4-C5-C6 -1°, 7.1
- 5: H8-S1-C2-C3 41°; C3-C4-C5-C6 -114°, 10.7

S[C@@H]1C[C@H]1[C@H]1CO1:

- 1: H8-S1-C2-C3 -73°; C3-C4-C5-C6 -47°, 0.0
- 2: H8-S1-C2-C3 145°; C3-C4-C5-C6 -47°, 0.3
- 3: H8-S1-C2-C3 -74°; C3-C4-C5-C6 -170°, 5.0
- 4: H8-S1-C2-C3 142°; C3-C4-C5-C6 -169°, 5.1
- 5: H8-S1-C2-C3 144°; C3-C4-C5-C6 57°, 6.8

S[C@@H]1C[C@@H]1CCl:

- 1: H7-S1-C2-C3 140°; C3-C4-C5-Cl6 -153°, 0.0
- 2: H7-S1-C2-C3 -65°; C3-C4-C5-Cl6 -153°, 4.9
- 3: H7-S1-C2-C3 147°; C3-C4-C5-Cl6 84°, 5.3
- 4: H7-S1-C2-C3 -66°; C3-C4-C5-Cl6 84°, 7.2
- 5: H7-S1-C2-C3 21°; C3-C4-C5-Cl6 4°, 19.7